Electron affinities of radicals (computed, gas phase, 298.15 K, from a machine-learned potential, ±0.4 kcal/mol)

radical: anion; electron affinity (kcal/mol)
[C]#CCC(=N)CC: [C-]#CCC(=N)CC; 73.4
[C]#CCC(=N)CCC: [C-]#CCC(=N)CCC; 72.8
[C]#CCC(=N)O: [C-]#CCC(=N)O; 82.1
C#CCC(=N)[O]: C#CCC(=N)[O-]; 70.2